Conformers (calculated, isolated molecules, atoms numbered as in the SMILES, hydrogens last, ±0.1 kcal/mol)

**COC(CCl)(CCl)OC**

| conformer | shape | ΔE (kcal/mol) |
| --- | --- | --- |
| 1 | C1-O2-C3-C4 -53°; O2-C3-C4-Cl5 -53°; O2-C3-C6-Cl7 -174°; O2-C3-O8-C9 63° | 0.00 |
| 2 | C1-O2-C3-C4 179°; O2-C3-C4-Cl5 67°; O2-C3-C6-Cl7 -172°; O2-C3-O8-C9 60° | 3.08 |
| 3 | C1-O2-C3-C4 58°; O2-C3-C4-Cl5 -82°; O2-C3-C6-Cl7 -70°; O2-C3-O8-C9 -53° | 5.22 |
| 4 | C1-O2-C3-C4 -180°; O2-C3-C4-Cl5 164°; O2-C3-C6-Cl7 -56°; O2-C3-O8-C9 163° | 5.74 |
| 5 | C1-O2-C3-C4 58°; O2-C3-C4-Cl5 56°; O2-C3-C6-Cl7 64°; O2-C3-O8-C9 -162° | 6.21 |

19
COC(CCl)(CCl)OC conformer 1, 0.00 kcal/mol
C -1.440 -1.553 -0.391
O -0.311 -1.138 0.365
C 0.345 0.002 -0.118
C 0.735 -0.082 -1.591
Cl 1.662 -1.552 -1.958
C 1.556 0.091 0.805
Cl 2.503 1.568 0.530
O -0.478 1.134 -0.094
C -0.908 1.544 1.196
H -1.949 -2.298 0.212
H -2.112 -0.717 -0.583
H -1.134 -2.009 -1.334
H 1.349 0.775 -1.846
H -0.158 -0.083 -2.207
H 1.230 0.087 1.840
H 2.203 -0.761 0.627
H -1.314 0.704 1.759
H -0.091 2.005 1.753
H -1.687 2.282 1.034

19
COC(CCl)(CCl)OC conformer 2, 3.08 kcal/mol
C 0.306 -1.850 -1.022
O 0.388 -0.433 -1.083
C -0.290 0.262 -0.068
C -0.028 1.738 -0.341
Cl -0.797 2.298 -1.842
C -1.770 -0.100 -0.074
Cl -2.722 0.921 1.025
O 0.177 -0.091 1.208
C 1.555 0.154 1.452
H -0.659 -2.212 -1.379
H 1.085 -2.225 -1.678
H 0.478 -2.212 -0.008
H 1.039 1.900 -0.455
H -0.423 2.334 0.474
H -1.892 -1.124 0.264
H -2.172 0.027 -1.073
H 1.746 1.211 1.642
H 2.171 -0.183 0.618
H 1.808 -0.413 2.342

19
COC(CCl)(CCl)OC conformer 3, 5.22 kcal/mol
C 1.681 -1.050 0.731
O 0.521 -1.065 -0.092
C -0.068 0.170 -0.370
C 0.863 1.177 -1.055
Cl 1.938 2.067 0.046
C -1.236 -0.155 -1.303
Cl -0.712 -0.673 -2.922
O -0.559 0.805 0.781
C -1.439 0.033 1.586
H 1.531 -0.432 1.615
H 1.847 -2.082 1.023
H 2.549 -0.684 0.184
H 0.264 1.925 -1.567
H 1.482 0.658 -1.778
H -1.857 0.727 -1.425
H -1.813 -0.972 -0.884
H -1.035 -0.962 1.768
H -2.429 -0.055 1.135
H -1.528 0.569 2.525

19
COC(CCl)(CCl)OC conformer 4, 5.74 kcal/mol
C 0.244 -2.273 0.756
O 0.122 -0.946 1.249
C 0.075 0.062 0.290
C -0.048 1.314 1.163
Cl 0.317 2.849 0.336
C 1.294 0.061 -0.630
Cl 2.814 0.174 0.282
O -1.061 -0.196 -0.507
C -1.574 0.849 -1.317
H 1.247 -2.455 0.367
H 0.077 -2.921 1.610
H -0.501 -2.479 -0.010
H 0.657 1.224 1.980
H -1.061 1.371 1.548
H 1.261 0.907 -1.307
H 1.312 -0.862 -1.200
H -0.819 1.269 -1.982
H -1.996 1.654 -0.715
H -2.361 0.398 -1.913

**CP(C)C[C@](N)(O)c1ccco1**

| conformer | shape | ΔE (kcal/mol) |
| --- | --- | --- |
| 1 | C1-P2-C4-C5 93°; P2-C4-C5-N6 -179°; C4-C5-N6-H21 -58°; C4-C5-O7-H23 -59°; C4-C5-C8-C9 -89° | 0.00 |
| 2 | C1-P2-C4-C5 89°; P2-C4-C5-N6 62°; C4-C5-N6-H21 -53°; C4-C5-O7-H23 -78°; C4-C5-C8-C9 -106° | 0.17 |
| 3 | C1-P2-C4-C5 93°; P2-C4-C5-N6 60°; C4-C5-N6-H21 68°; C4-C5-O7-H23 172°; C4-C5-C8-C9 -142° | 1.06 |
| 4 | C1-P2-C4-C5 168°; P2-C4-C5-N6 -64°; C4-C5-N6-H21 176°; C4-C5-O7-H23 -77°; C4-C5-C8-C9 -113° | 2.05 |
| 5 | C1-P2-C4-C5 -102°; P2-C4-C5-N6 50°; C4-C5-N6-H21 -179°; C4-C5-O7-H23 -74°; C4-C5-C8-C9 -105° | 2.49 |

**CC#CCC(=O)/C=C(\O)c1ccc(F)cc1**

| conformer | shape | ΔE (kcal/mol) |
| --- | --- | --- |
| 1 | C3-C4-C5-O6 -171°; C4-C5-C7-C8 178°; C7-C8-O9-H23 0°; C7-C8-C10-C11 5°; hydrogen bond O9-H···O6 1.60 Å | 0.00 |
| 2 | C3-C4-C5-O6 -171°; C4-C5-C7-C8 179°; C7-C8-O9-H23 0°; C7-C8-C10-C11 4°; hydrogen bond O9-H···O6 1.60 Å | 0.00 |
| 3 | C3-C4-C5-O6 -166°; C4-C5-C7-C8 178°; C7-C8-O9-H23 0°; C7-C8-C10-C11 -173°; hydrogen bond O9-H···O6 1.61 Å | 0.00 |
| 4 | C3-C4-C5-O6 0°; C4-C5-C7-C8 -180°; C7-C8-O9-H23 0°; C7-C8-C10-C11 19°; hydrogen bond O9-H···O6 1.63 Å | 1.61 |

**COc1cc(C(C)=O)n[nH]1**

| conformer | shape | ΔE (kcal/mol) |
| --- | --- | --- |
| 1 | C1-O2-C3-C4 0°; C4-C5-C6-C7 -180° | 0.00 |
| 2 | C1-O2-C3-C4 -180°; C4-C5-C6-C7 180° | 3.71 |
| 3 | C1-O2-C3-C4 -1°; C4-C5-C6-C7 1° | 4.77 |
| 4 | C1-O2-C3-C4 -179°; C4-C5-C6-C7 0° | 7.79 |

18
COc1cc(C(C)=O)n[nH]1 conformer 1, 0.00 kcal/mol
C -2.148 -1.038 -2.397
O -1.197 0.021 -2.429
C -0.507 0.153 -1.291
C -0.508 -0.507 -0.086
C 0.486 0.170 0.659
C 0.905 -0.133 2.044
C 1.983 0.722 2.648
O 0.377 -1.047 2.647
N 1.050 1.162 -0.025
N 0.425 1.132 -1.216
H -2.632 -1.039 -3.367
H -1.648 -1.991 -2.228
H -2.883 -0.864 -1.612
H -1.107 -1.338 0.234
H 1.669 1.764 2.656
H 2.183 0.377 3.657
H 2.885 0.669 2.040
H 0.668 1.787 -1.936

18
COc1cc(C(C)=O)n[nH]1 conformer 2, 3.71 kcal/mol
C -0.086 -2.124 2.753
O 0.728 -1.039 2.337
C 0.404 -0.477 1.164
C 1.016 0.570 0.522
C 0.256 0.731 -0.655
C 0.479 1.729 -1.724
C -0.459 1.709 -2.898
O 1.395 2.522 -1.630
N -0.746 -0.143 -0.742
N -0.637 -0.874 0.385
H 0.314 -2.454 3.704
H -1.121 -1.806 2.889
H -0.037 -2.947 2.037
H 1.871 1.134 0.840
H -1.482 1.865 -2.558
H -0.168 2.486 -3.598
H -0.432 0.732 -3.378
H -1.294 -1.612 0.552

18
COc1cc(C(C)=O)n[nH]1 conformer 3, 4.77 kcal/mol
C 1.749 1.638 -1.903
O 2.282 0.535 -1.181
C 1.388 -0.077 -0.395
C 0.058 0.127 -0.111
C -0.249 -0.907 0.814
C -1.555 -1.177 1.467
C -2.686 -0.251 1.094
O -1.703 -2.085 2.254
N 0.804 -1.676 1.072
N 1.787 -1.149 0.322
H 2.564 2.033 -2.497
H 1.385 2.402 -1.216
H 0.938 1.311 -2.553
H -0.589 0.891 -0.500
H -3.581 -0.545 1.633
H -2.870 -0.293 0.020
H -2.427 0.779 1.343
H 2.705 -1.554 0.337

18
COc1cc(C(C)=O)n[nH]1 conformer 4, 7.79 kcal/mol
C 1.402 -3.000 -0.920
O 0.906 -1.755 -1.388
C 0.454 -0.916 -0.444
C -0.095 0.333 -0.605
C -0.385 0.752 0.715
C -0.997 2.038 1.142
C -1.350 3.001 0.037
O -1.199 2.294 2.308
N -0.044 -0.163 1.620
N 0.466 -1.172 0.887
H 0.622 -3.561 -0.403
H 1.716 -3.550 -1.799
H 2.260 -2.855 -0.261
H -0.257 0.848 -1.534
H -1.791 3.893 0.469
H -0.456 3.267 -0.529
H -2.051 2.537 -0.657
H 0.797 -1.991 1.360

**C=C/C=C(/CC(C)=O)C(=O)S**

| conformer | shape | ΔE (kcal/mol) |
| --- | --- | --- |
| 1 | C1-C2-C3-C4 180°; C3-C4-C5-C6 113°; C4-C5-C6-C7 166°; C3-C4-C9-O10 -19°; C4-C9-S11-H21 179° | 0.00 |
| 2 | C1-C2-C3-C4 -177°; C3-C4-C5-C6 -122°; C4-C5-C6-C7 -168°; C3-C4-C9-O10 -146°; C4-C9-S11-H21 178° | 0.50 |
| 3 | C1-C2-C3-C4 -177°; C3-C4-C5-C6 -116°; C4-C5-C6-C7 -171°; C3-C4-C9-O10 -129°; C4-C9-S11-H21 7° | 0.88 |
| 4 | C1-C2-C3-C4 -179°; C3-C4-C5-C6 65°; C4-C5-C6-C7 84°; C3-C4-C9-O10 -141°; C4-C9-S11-H21 178° | 1.13 |
| 5 | C1-C2-C3-C4 -178°; C3-C4-C5-C6 73°; C4-C5-C6-C7 101°; C3-C4-C9-O10 -131°; C4-C9-S11-H21 1° | 1.90 |

**CC(=O)[C@H](Br)CO**

| conformer | shape | ΔE (kcal/mol) |
| --- | --- | --- |
| 1 | C1-C2-C4-Br5 -65°; C2-C4-C6-O7 -63°; C4-C6-O7-H14 73°; hydrogen bond O7-H···O3 2.21 Å | 0.00 |
| 2 | C1-C2-C4-Br5 -68°; C2-C4-C6-O7 62°; C4-C6-O7-H14 -62°; hydrogen bond O7-H···O3 2.10 Å | 1.47 |
| 3 | C1-C2-C4-Br5 -74°; C2-C4-C6-O7 -175°; C4-C6-O7-H14 -66° | 1.83 |
| 4 | C1-C2-C4-Br5 74°; C2-C4-C6-O7 -53°; C4-C6-O7-H14 -70° | 2.51 |
| 5 | C1-C2-C4-Br5 70°; C2-C4-C6-O7 -175°; C4-C6-O7-H14 -61° | 2.72 |

14
CC(=O)[C@H](Br)CO conformer 1, 0.00 kcal/mol
C 1.873 0.245 -0.957
C 0.822 -0.036 0.077
O 1.082 -0.545 1.147
C -0.624 0.299 -0.264
Br -0.768 2.235 -0.469
C -1.599 -0.157 0.806
O -1.568 -1.562 0.922
H 2.820 -0.172 -0.631
H 1.971 1.318 -1.108
H 1.579 -0.191 -1.912
H -0.883 -0.116 -1.235
H -2.608 0.124 0.515
H -1.357 0.336 1.749
H -0.740 -1.777 1.361

14
CC(=O)[C@H](Br)CO conformer 2, 1.47 kcal/mol
C -0.033 -1.953 -0.849
C -0.404 -0.548 -0.475
O -1.439 -0.032 -0.844
C 0.582 0.247 0.369
Br 0.623 -0.570 2.142
C 0.242 1.724 0.456
O -0.999 1.989 1.052
H -0.806 -2.375 -1.482
H 0.091 -2.558 0.048
H 0.922 -1.955 -1.375
H 1.591 0.113 -0.021
H 0.289 2.119 -0.565
H 0.999 2.231 1.052
H -1.660 1.568 0.492

14
CC(=O)[C@H](Br)CO conformer 3, 1.83 kcal/mol
C 1.610 0.256 1.527
C 0.304 0.555 0.847
O -0.474 1.388 1.252
C -0.048 -0.276 -0.379
Br 1.094 0.349 -1.845
C -1.500 -0.154 -0.789
O -1.820 -1.010 -1.862
H 1.782 0.978 2.318
H 1.566 -0.748 1.952
H 2.429 0.273 0.811
H 0.235 -1.318 -0.245
H -2.115 -0.467 0.053
H -1.734 0.888 -1.005
H -1.330 -0.713 -2.633

14
CC(=O)[C@H](Br)CO conformer 4, 2.51 kcal/mol
C 1.148 1.066 -0.844
C 0.513 0.933 0.511
O 0.388 1.863 1.273
C -0.026 -0.432 0.913
Br 1.484 -1.591 1.329
C -0.862 -1.100 -0.164
O -1.891 -0.230 -0.597
H 1.700 1.999 -0.891
H 1.804 0.225 -1.059
H 0.354 1.079 -1.593
H -0.573 -0.316 1.845
H -0.248 -1.309 -1.037
H -1.253 -2.048 0.209
H -2.538 -0.138 0.106